# Computed geometry (isolated molecules, Å, at the energy minimum)

## O=C(O)[SiH2]CCl, C2H5ClO2Si

Rotational constants (GHz): 7.270, 0.939, 0.844

11
O=C(O)[SiH2]CCl
Cl -2.271 -0.494 -2.165
H -0.569 1.092 -1.745
H -1.782 1.076 -0.466
H -0.964 -1.601 0.731
O 0.979 1.539 0.935
C -1.171 0.448 -1.109
H 0.706 -1.576 -1.026
H 2.356 0.299 2.259
Si -0.129 -0.756 -0.135
C 1.004 0.331 0.958
O 1.842 -0.356 1.764

## CCc1ccccc1OCNC, C10H15NO

Rotational constants (GHz): 1.419, 0.643, 0.471

27
CCc1ccccc1OCNC
C 1.379 -1.238 -1.128
C 0.842 0.155 -1.299
O -0.819 -0.357 0.268
H 1.606 -1.125 1.022
H 2.297 0.739 -2.740
H -0.516 3.774 -1.648
C 1.441 1.064 -2.161
C -0.272 0.580 -0.556
H -1.799 -2.270 3.460
H 0.550 -1.946 -1.103
C -0.132 2.768 -1.556
C -1.962 0.024 1.050
C -0.759 1.878 -0.684
H 3.069 -0.719 0.125
H 1.994 -1.485 -1.994
H -2.692 -1.824 1.303
H 2.563 -2.405 0.269
H -1.690 0.874 1.679
H -1.121 -0.646 3.478
H -0.458 -1.858 2.373
N -2.379 -1.051 1.872
H -2.772 0.309 0.376
H 1.451 3.055 -2.975
H -1.616 2.208 -0.118
C 0.967 2.367 -2.297
C -1.376 -1.488 2.835
C 2.205 -1.383 0.150

## C#C[C@@H](O)CC(=O)COc1ccccc1, C12H12O3

Rotational constants (GHz): 0.927, 0.348, 0.299

27
C#C[C@@H](O)CC(=O)COc1ccccc1
H 0.805 -0.142 3.283
H -1.405 3.510 2.793
H -2.626 2.487 0.900
H 4.479 1.154 -2.742
H 0.356 0.339 -2.879
H -2.042 -1.945 0.421
C -0.636 -0.119 1.708
C -0.221 1.750 3.161
C -0.958 -2.010 0.322
H 1.559 -1.632 -0.882
O -0.282 -1.405 1.399
C 0.057 0.450 2.775
H -0.674 -3.062 0.349
O -1.319 -1.590 -1.977
H -2.152 0.195 0.196
O 1.044 -1.496 -3.523
C 0.824 -0.881 -1.181
C -1.191 2.495 2.491
C 3.517 0.705 -2.707
C -1.873 1.922 1.430
H 0.924 -0.052 -0.478
C -0.552 -1.475 -1.043
C -1.604 0.613 1.027
C 1.100 -0.417 -2.609
H 0.123 -1.774 -3.533
C 2.427 0.194 -2.688
H 0.320 2.185 3.989

## C1CCC(O[C@@H]2CN[C@H]3SCNC[C@@H]3C2)CC1, C13H24N2OS

Rotational constants (GHz): 1.099, 0.185, 0.174

41
C1CCC(O[C@@H]2CN[C@H]3SCNC[C@@H]3C2)CC1
C 2.648 0.746 2.582
S 0.431 -0.477 4.512
H 0.106 -2.371 1.516
C -0.462 -0.966 -3.096
H 0.357 0.289 -4.647
H 0.488 -1.448 -2.858
C 1.292 0.104 0.537
C 1.553 -0.158 2.015
C -1.547 1.106 -4.022
H -1.538 -1.861 -1.456
H -2.108 0.530 -4.766
H -3.191 -0.044 -1.198
H -1.858 1.867 -2.035
H 2.338 1.791 2.476
C -0.503 -1.568 1.098
C -1.319 -0.858 -1.838
O -0.637 -0.107 -0.834
H 0.748 -1.631 -0.655
H 2.219 0.064 -0.037
C 0.257 -0.873 -0.034
H 0.886 1.112 0.419
H -1.560 0.004 1.826
H -3.338 1.715 -2.971
H 1.877 -1.194 2.154
C -2.384 1.234 -2.753
H -1.363 2.090 -4.456
H 3.368 -0.407 4.094
H 3.561 0.624 1.997
C -2.625 -0.135 -2.126
C 1.831 0.652 4.855
N 2.971 0.518 3.984
C -0.226 0.401 -3.732
H -3.214 -0.752 -2.811
H 1.460 1.676 4.784
H -0.979 -1.620 -3.805
H -1.408 -2.031 0.707
N -0.882 -0.660 2.169
H 2.124 0.466 5.886
H 0.364 1.013 -3.046
H 0.025 1.115 2.791
C 0.241 0.042 2.771